# Conformers (calculated, gas phase, atoms numbered as in the SMILES, hydrogens last, ±0.1 kcal/mol)

## CO[C@H]1CCSC[C@H](SC[C@H]2[C@H](OC)NCN[C@@H]2B(O)O)C1

| conformer | shape | relative energy (kcal/mol) |
| --- | --- | --- |
| 1 | C1-O2-C3-C4 83°; C7-C8-S9-C10 162°; C8-S9-C10-C11 -69°; S9-C10-C11-C12 133°; C11-C12-O13-C14 165°; C10 on C11 equatorial; O13 on C12 equatorial; B19 on C18 equatorial; hydrogen bond O21-H···N17 2.30 Å | 0.00 |
| 2 | C1-O2-C3-C4 167°; C7-C8-S9-C10 65°; C8-S9-C10-C11 -95°; S9-C10-C11-C12 150°; C11-C12-O13-C14 169°; C10 on C11 equatorial; O13 on C12 equatorial; B19 on C18 equatorial | 1.94 |
| 3 | C1-O2-C3-C4 154°; C7-C8-S9-C10 -38°; C8-S9-C10-C11 -169°; S9-C10-C11-C12 72°; C11-C12-O13-C14 83°; C10 on C11 axial; O13 on C12 axial; B19 on C18 axial | 5.80 |
| 4 | C1-O2-C3-C4 66°; C7-C8-S9-C10 178°; C8-S9-C10-C11 -58°; S9-C10-C11-C12 173°; C11-C12-O13-C14 168° | 7.92 |

## CO[C@H]1CCSC[C@@H](SC[C@H]2[C@H](OC)NCN[C@H]2B(O)O)C1

| conformer | shape | relative energy (kcal/mol) |
| --- | --- | --- |
| 1 | C1-O2-C3-C4 150°; C7-C8-S9-C10 -74°; C8-S9-C10-C11 141°; S9-C10-C11-C12 179°; C11-C12-O13-C14 172°; C10 on C11 axial; O13 on C12 axial; B19 on C18 equatorial | 0.00 |
| 2 | C1-O2-C3-C4 161°; C7-C8-S9-C10 68°; C8-S9-C10-C11 -159°; S9-C10-C11-C12 -63°; C11-C12-O13-C14 81°; C10 on C11 axial; O13 on C12 axial; B19 on C18 equatorial | 3.43 |

## OC[C@H]1CN(c2ccccc2)CCO1

| conformer | shape | relative energy (kcal/mol) |
| --- | --- | --- |
| 1 | H15-O1-C2-C3 50°; O1-C2-C3-C4 -180°; C4-N5-C6-C7 -55° | 0.00 |
| 2 | H15-O1-C2-C3 178°; O1-C2-C3-C4 61°; C4-N5-C6-C7 -173° | 1.81 |
| 3 | H15-O1-C2-C3 77°; O1-C2-C3-C4 62°; C4-N5-C6-C7 -55° | 1.85 |
| 4 | H15-O1-C2-C3 -165°; O1-C2-C3-C4 -50°; C4-N5-C6-C7 -173° | 3.15 |

## C=CO[C@H](/C=C\C(N)=O)CC#N

| conformer | shape | relative energy (kcal/mol) |
| --- | --- | --- |
| 1 | C1-C2-O3-C4 2°; C2-O3-C4-C5 -160°; O3-C4-C5-C6 157°; C5-C6-C7-N8 -170°; C6-C7-N8-H19 7° | 0.00 |
| 2 | C1-C2-O3-C4 -2°; C2-O3-C4-C5 -76°; O3-C4-C5-C6 149°; C5-C6-C7-N8 151°; C6-C7-N8-H19 -169° | 0.29 |
| 3 | C1-C2-O3-C4 161°; C2-O3-C4-C5 -71°; O3-C4-C5-C6 157°; C5-C6-C7-N8 -170°; C6-C7-N8-H19 179° | 1.24 |
| 4 | C1-C2-O3-C4 -155°; C2-O3-C4-C5 -163°; O3-C4-C5-C6 157°; C5-C6-C7-N8 -170°; C6-C7-N8-H19 6° | 1.26 |
| 5 | C1-C2-O3-C4 172°; C2-O3-C4-C5 -74°; O3-C4-C5-C6 120°; C5-C6-C7-N8 151°; C6-C7-N8-H19 -173° | 2.16 |